Computed conformers (isolated molecules, atoms numbered as in the SMILES, hydrogens last, machine-learned potential, ±0.004 eV):

C=C(/C=C\c1ccncc1)OC(C)=O

| conformer | shape | relative energy (eV) |
| --- | --- | --- |
| 1 | C1-C2-C3-C4 -166°; C3-C4-C5-C6 52°; C1-C2-O11-C12 -113°; C2-O11-C12-C13 -175° | 0.000 |
| 2 | C1-C2-C3-C4 167°; C3-C4-C5-C6 -62°; C1-C2-O11-C12 -65°; C2-O11-C12-C13 180° | 0.047 |
| 3 | C1-C2-C3-C4 -43°; C3-C4-C5-C6 -46°; C1-C2-O11-C12 112°; C2-O11-C12-C13 176° | 0.071 |
| 4 | C1-C2-C3-C4 -46°; C3-C4-C5-C6 -47°; C1-C2-O11-C12 -112°; C2-O11-C12-C13 -178° | 0.136 |

N#C[C@](N)(C[N+](=O)[O-])c1ccc(N)cc1

| conformer | shape | relative energy (eV) |
| --- | --- | --- |
| 1 | C2-C3-N4-H16 -52°; C2-C3-C5-N6 60°; C3-C5-N6-O7 -172°; C2-C3-C9-C10 -162°; C11-C12-N13-H22 26°; hydrogen bond N4-H···O8 2.19 Å | 0.000 |
| 2 | C2-C3-N4-H16 -50°; C2-C3-C5-N6 -72°; C3-C5-N6-O7 -117°; C2-C3-C9-C10 -162°; C11-C12-N13-H22 -157° | 0.088 |
| 3 | C2-C3-N4-H16 -167°; C2-C3-C5-N6 -170°; C3-C5-N6-O7 -60°; C2-C3-C9-C10 34°; C11-C12-N13-H22 26°; hydrogen bond N4-H···O7 2.16 Å | 0.089 |
| 4 | C2-C3-N4-H16 -59°; C2-C3-C5-N6 170°; C3-C5-N6-O7 -97°; C2-C3-C9-C10 28°; C11-C12-N13-H22 -26° | 0.112 |
| 5 | C2-C3-N4-H16 -165°; C2-C3-C5-N6 -170°; C3-C5-N6-O7 -56°; C2-C3-C9-C10 -120°; C11-C12-N13-H22 157°; hydrogen bond N4-H···O7 2.19 Å | 0.146 |

COCC[C@H](O)c1ccc(OC)cc1

| conformer | shape | relative energy (eV) |
| --- | --- | --- |
| 1 | C1-O2-C3-C4 174°; O2-C3-C4-C5 -59°; C3-C4-C5-O6 71°; C4-C5-O6-H23 -41°; C4-C5-C7-C8 -69°; hydrogen bond O6-H···O2 1.93 Å | 0.000 |
| 2 | C1-O2-C3-C4 -179°; O2-C3-C4-C5 62°; C3-C4-C5-O6 -68°; C4-C5-O6-H23 40°; C4-C5-C7-C8 88°; hydrogen bond O6-H···O2 1.93 Å | 0.013 |
| 3 | C1-O2-C3-C4 -177°; O2-C3-C4-C5 58°; C3-C4-C5-O6 178°; C4-C5-O6-H23 -179°; C4-C5-C7-C8 74° | 0.034 |
| 4 | C1-O2-C3-C4 177°; O2-C3-C4-C5 -64°; C3-C4-C5-O6 -61°; C4-C5-O6-H23 -177°; C4-C5-C7-C8 -106° | 0.049 |
| 5 | C1-O2-C3-C4 -79°; O2-C3-C4-C5 -62°; C3-C4-C5-O6 65°; C4-C5-O6-H23 -41°; C4-C5-C7-C8 108°; hydrogen bond O6-H···O2 1.93 Å | 0.070 |

CS(=O)(=O)[C@H]1CN(Cc2ccccc2)CCO1

| conformer | shape | relative energy (eV) |
| --- | --- | --- |
| 1 | C1-S2-C5-C6 167°; C6-N7-C8-C9 170°; N7-C8-C9-C10 -48°; S2 on C5 axial; C8 on N7 equatorial | 0.000 |
| 2 | C1-S2-C5-C6 -175°; C6-N7-C8-C9 -65°; N7-C8-C9-C10 -59°; S2 on C5 equatorial; C8 on N7 equatorial | 0.005 |
| 3 | C1-S2-C5-C6 -73°; C6-N7-C8-C9 -66°; N7-C8-C9-C10 -56°; S2 on C5 equatorial; C8 on N7 equatorial | 0.030 |
| 4 | C1-S2-C5-C6 -74°; C6-N7-C8-C9 -65°; N7-C8-C9-C10 -47°; S2 on C5 equatorial; C8 on N7 equatorial | 0.031 |
| 5 | C1-S2-C5-C6 -42°; C6-N7-C8-C9 173°; N7-C8-C9-C10 119°; S2 on C5 axial; C8 on N7 equatorial | 0.098 |